**Computed conformers (isolated molecules, atoms numbered as in the SMILES, hydrogens last, machine-learned potential, ±0.1 kcal/mol)**

CC(C)[C@@H]1C[C@H](S)OC1=O

conformer,shape,energy above the lowest (kcal/mol)
1,C1-C2-C4-C5 59°; C5-C6-S7-H22 171°,0.00
2,C1-C2-C4-C5 57°; C5-C6-S7-H22 -48°,0.44
3,C1-C2-C4-C5 -50°; C5-C6-S7-H22 171°,0.50
4,C1-C2-C4-C5 -50°; C5-C6-S7-H22 -49°,0.89
5,C1-C2-C4-C5 -65°; C5-C6-S7-H22 -179°,1.07

N#CCCSSCCF

conformer,shape,energy above the lowest (kcal/mol)
1,C2-C3-C4-S5 180°; C3-C4-S5-S6 -66°; C4-S5-S6-C7 -86°; S5-S6-C7-C8 -72°; S6-C7-C8-F9 178°,0.00
2,C2-C3-C4-S5 -177°; C3-C4-S5-S6 -63°; C4-S5-S6-C7 -93°; S5-S6-C7-C8 56°; S6-C7-C8-F9 57°,0.04
3,C2-C3-C4-S5 65°; C3-C4-S5-S6 65°; C4-S5-S6-C7 93°; S5-S6-C7-C8 -54°; S6-C7-C8-F9 -58°,0.30
4,C2-C3-C4-S5 57°; C3-C4-S5-S6 56°; C4-S5-S6-C7 -94°; S5-S6-C7-C8 -59°; S6-C7-C8-F9 -64°,0.32
5,C2-C3-C4-S5 -59°; C3-C4-S5-S6 -60°; C4-S5-S6-C7 97°; S5-S6-C7-C8 70°; S6-C7-C8-F9 177°,0.49

CS(=O)(=O)Oc1ccc(CN)o1

conformer,shape,energy above the lowest (kcal/mol)
1,C1-S2-O5-C6 92°; S2-O5-C6-C7 107°; C8-C9-C10-N11 -110°; C9-C10-N11-H20 54°,0.00
2,C1-S2-O5-C6 67°; S2-O5-C6-C7 74°; C8-C9-C10-N11 111°; C9-C10-N11-H20 -56°,0.04
3,C1-S2-O5-C6 -70°; S2-O5-C6-C7 -79°; C8-C9-C10-N11 -14°; C9-C10-N11-H20 -71°,0.88
4,C1-S2-O5-C6 179°; S2-O5-C6-C7 0°; C8-C9-C10-N11 113°; C9-C10-N11-H20 -56°,2.38

C[Si](C)(C)CN=C=N

conformer,shape,energy above the lowest (kcal/mol)
1,C1-Si2-C5-N6 -179°; Si2-C5-N6-C7 -89°,0.00
2,C1-Si2-C5-N6 60°; Si2-C5-N6-C7 -93°,0.26

C=C(NC(C)=O)n1nc(O)nc1OC(=O)c1nc(N)c(Cl)s1

conformer,shape,energy above the lowest (kcal/mol)
1,C1-C2-N3-C4 1°; C2-N3-C4-C5 172°; C1-C2-N7-N8 -151°; N8-C9-O10-H29 -179°; N11-C12-O13-C14 -108°,0.00
2,C1-C2-N3-C4 3°; C2-N3-C4-C5 173°; C1-C2-N7-N8 -150°; N8-C9-O10-H29 -179°; N11-C12-O13-C14 -106°,0.01
3,C1-C2-N3-C4 1°; C2-N3-C4-C5 178°; C1-C2-N7-N8 -147°; N8-C9-O10-H29 -179°; N11-C12-O13-C14 -106°,0.94
4,C1-C2-N3-C4 -3°; C2-N3-C4-C5 -175°; C1-C2-N7-N8 144°; N8-C9-O10-H29 -2°; N11-C12-O13-C14 108°,1.69
5,C1-C2-N3-C4 -16°; C2-N3-C4-C5 -180°; C1-C2-N7-N8 -27°; N8-C9-O10-H29 1°; N11-C12-O13-C14 111°,2.52

C#C[C@@H]1CS[C@@H](OC)[C@H](N(C)C)C1

conformer,shape,energy above the lowest (kcal/mol)
1,S5-C6-O7-C8 -75°; C6-C9-N10-C11 86°; C2 on C3 equatorial; O7 on C6 equatorial; N10 on C9 equatorial,0.00
2,S5-C6-O7-C8 -71°; C6-C9-N10-C11 60°,1.69
3,S5-C6-O7-C8 -76°; C6-C9-N10-C11 160°; C2 on C3 equatorial; O7 on C6 equatorial; N10 on C9 equatorial,2.21
4,S5-C6-O7-C8 -136°; C6-C9-N10-C11 153°; C2 on C3 equatorial; O7 on C6 equatorial; N10 on C9 equatorial,2.57
5,S5-C6-O7-C8 -80°; C6-C9-N10-C11 91°; C2 on C3 equatorial; O7 on C6 equatorial; N10 on C9 equatorial,2.59